**Reaction energies (calculated, gas phase, 298.15 K, from a machine-learned potential, ±3 kJ/mol)**

reaction: type, reaction enthalpy (kJ/mol), ΔG (kJ/mol)
CC1CCCC1S(C)(=O)=O + ClCl (chlorine) = CC1CCC(Cl)C1S(C)(=O)=O + Cl (hydrogen chloride): chlorination of a saturated carbon, -127, -124
CC1CCCC1S(C)(=O)=O + ClCl (chlorine) = CC1CCCC1(Cl)S(C)(=O)=O + Cl (hydrogen chloride): chlorination of a saturated carbon, -116, -113
CC(=O)C1CC(CN)C(=O)O1 + C#N (hydrogen cyanide) = CC(O)(C#N)C1CC(CN)C(=O)O1: addition of hydrogen cyanide to the carbonyl group, -54, -4
CC(=O)C1CC(CN)C(=O)O1 + ClCl (chlorine) = CC(=O)C1(Cl)CC(CN)C(=O)O1 + Cl (hydrogen chloride): chlorination of a saturated carbon, -128, -126
CC(=O)C1CC(CN)C(=O)O1 + CN (methylamine) = CN=C(C)C1CC(CN)C(=O)O1 + O (water): imine formation with methylamine, -7, -3
CC(=O)C1CC(CN)C(=O)O1 + CO (methanol) = COC(C)(O)C1CC(CN)C(=O)O1: addition of methanol to the carbonyl group, -40, 17
CC(=O)C1CC(CN)C(=O)O1 + [H][H] (hydrogen) = CC(O)C1CC(CN)C(=O)O1: hydrogenation of the C=O bond, -73, -34
CC(=O)C1CC(CN)C(=O)O1 + NO (hydroxylamine) = CC(=NO)C1CC(CN)C(=O)O1 + O (water): oxime formation, -43, -36
CC(=O)C1CC(CN)C(=O)O1 + ClCl (chlorine) = CC(=O)C1OC(=O)C(CN)C1Cl + Cl (hydrogen chloride): chlorination of a saturated carbon, -114, -112
CC(=O)C1CC(CN)C(=O)O1 + O (water) = CC(O)(O)C1CC(CN)C(=O)O1: hydration of the carbonyl group, -36, 15
O=CCC(=O)C(=O)CCCO + CN (methylamine) = CN=CCC(=O)C(=O)CCCO + O (water): imine formation with methylamine, -19, -17
O=CCC(=O)C(=O)CCCO + ClCl (chlorine) = O=CCC(=O)C(=O)C(Cl)CCO + Cl (hydrogen chloride): chlorination of a saturated carbon, -115, -110
O=CCC(=O)C(=O)CCCO + OO (hydrogen peroxide) = O=C(O)CC(=O)C(=O)CCCO + O (water): oxidation of the C(=O)-H group with hydrogen peroxide, -366, -357
O=CCC(=O)C(=O)CCCO + CO (methanol) = COC(O)(CCCO)C(=O)CC=O: addition of methanol to the carbonyl group, -36, 22
O=CCC(=O)C(=O)CCCO + CO (methanol) = COC(O)CC(=O)C(=O)CCCO: addition of methanol to the carbonyl group, -51, 2
O=CCC(=O)C(=O)CCCO + C (methane) = CC(=O)C(=O)CCCO + CC=O (acetaldehyde): exchange of groups with methane, 4, -10
O=CCC(=O)C(=O)CCCO = C=CCC(=O)C(=O)CC=O + O (water): loss of water, 45, -7
O=CCC(=O)C(=O)CCCO + ClCl (chlorine) = O=CCC(=O)C(=O)CC(Cl)CO + Cl (hydrogen chloride): chlorination of a saturated carbon, -124, -124
O=C(O)C1CC1C(F)F + [H][H] (hydrogen) = CC(CC(F)F)C(=O)O: opening of the three-membered ring with hydrogen, -146, -113
O=C(O)C1CC1C(F)F + [H][H] (hydrogen) = O=C(O)CCCC(F)F: opening of the three-membered ring with hydrogen, -144, -111
O=C(O)C1CC1C(F)F = FC(F)C1CC1 (difluoromethylcyclopropane) + O=C=O (carbon dioxide): loss of carbon dioxide, -16, -61
O=C(O)C1CC1C(F)F + CN (methylamine) = CNC(=O)C1CC1C(F)F + O (water): condensation of the acid with methylamine, -28, -25
O=C(O)C1CC1C(F)F + C (methane) = CC1CC1C(F)F + O=CO (formic acid): exchange of groups with methane, 44, 35
O=C(O)C1CC1C(F)F + CO (methanol) = COC(=O)C1CC1C(F)F + O (water): esterification with methanol, -21, -16
O=C(O)C1CC1C(F)F + ClCl (chlorine) = O=C(O)C1CC1(Cl)C(F)F + Cl (hydrogen chloride): chlorination of a saturated carbon, -101, -98
O=C(O)C1CC1C(F)F + C (methane) = CC1CC1C(=O)O + FCF: exchange of groups with methane, 32, 24